Proton affinity by substituent (calculated, isolated molecules, 298.15 K, machine-learned potential, ±0.6 kcal/mol)

substituent	molecule	product	proton affinity (kcal/mol)
isopropyl	CC(C)c1coc(-c2ccccc2)n1	CC(C)c1coc(-c2ccccc2)[nH+]1	224.5
methylthio	CSc1coc(-c2ccccc2)n1	CSc1coc(-c2ccccc2)[nH+]1	221.1
ethyl	CCc1coc(-c2ccccc2)n1	CCc1coc(-c2ccccc2)[nH+]1	224.0
acetyl	CC(=O)c1coc(-c2ccccc2)n1	CC(=O)c1coc(-c2ccccc2)[nH+]1	219.1
trifluoromethyl	FC(F)(F)c1coc(-c2ccccc2)n1	FC(F)(F)c1coc(-c2ccccc2)[nH+]1	209.8
methoxycarbonyl	COC(=O)c1coc(-c2ccccc2)n1	COC(=O)c1coc(-c2ccccc2)[nH+]1	220.8
methylsulfonyl	CS(=O)(=O)c1coc(-c2ccccc2)n1	CS(=O)(=O)c1coc(-c2ccccc2)[nH+]1	212.2
carbamoyl	NC(=O)c1coc(-c2ccccc2)n1	NC(=O)c1coc(-c2ccccc2)[nH+]1	217.1
phenyl	c1ccc(-c2coc(-c3ccccc3)n2)cc1	c1ccc(-c2coc(-c3ccccc3)[nH+]2)cc1	223.1
methoxy	COc1coc(-c2ccccc2)n1	COc1coc(-c2ccccc2)[nH+]1	221.3
H	c1ccc(-c2ncco2)cc1	c1ccc(-c2[nH+]cco2)cc1	219.7
nitro	O=[N+]([O-])c1coc(-c2ccccc2)n1	O=[N+]([O-])c1coc(-c2ccccc2)[nH+]1	206.1
ethynyl	C#Cc1coc(-c2ccccc2)n1	C#Cc1coc(-c2ccccc2)[nH+]1	218.8
carboxy	O=C(O)c1coc(-c2ccccc2)n1	O=C(O)c1coc(-c2ccccc2)[nH+]1	217.2
amino	Nc1coc(-c2ccccc2)n1	Nc1coc(-c2ccccc2)[nH+]1	221.2
hydroxy	Oc1coc(-c2ccccc2)n1	Oc1coc(-c2ccccc2)[nH+]1	216.2
tert-butyl	CC(C)(C)c1coc(-c2ccccc2)n1	CC(C)(C)c1coc(-c2ccccc2)[nH+]1	224.9
cyclopropyl	c1ccc(-c2nc(C3CC3)co2)cc1	c1ccc(-c2[nH+]c(C3CC3)co2)cc1	223.4
chloro	Clc1coc(-c2ccccc2)n1	Clc1coc(-c2ccccc2)[nH+]1	214.0
acetamido	CC(=O)Nc1coc(-c2ccccc2)n1	CC(=O)Nc1coc(-c2ccccc2)[nH+]1	222.8
fluoro	Fc1coc(-c2ccccc2)n1	Fc1coc(-c2ccccc2)[nH+]1	209.8
bromo	Brc1coc(-c2ccccc2)n1	Brc1coc(-c2ccccc2)[nH+]1	215.2
aminomethyl	NCc1coc(-c2ccccc2)n1	NCc1coc(-c2ccccc2)[nH+]1	227.0
dimethylamino	CN(C)c1coc(-c2ccccc2)n1	CN(C)c1coc(-c2ccccc2)[nH+]1	223.6
vinyl	C=Cc1coc(-c2ccccc2)n1	C=Cc1coc(-c2ccccc2)[nH+]1	221.2
formyl	O=Cc1coc(-c2ccccc2)n1	O=Cc1coc(-c2ccccc2)[nH+]1	215.8
acetoxy	CC(=O)Oc1coc(-c2ccccc2)n1	CC(=O)Oc1coc(-c2ccccc2)[nH+]1	219.3
methyl	Cc1coc(-c2ccccc2)n1	Cc1coc(-c2ccccc2)[nH+]1	223.0
hydroxymethyl	OCc1coc(-c2ccccc2)n1	OCc1coc(-c2ccccc2)[nH+]1	223.3
cyano	N#Cc1coc(-c2ccccc2)n1	N#Cc1coc(-c2ccccc2)[nH+]1	206.8
benzyl	c1ccc(Cc2coc(-c3ccccc3)n2)cc1	c1ccc(Cc2coc(-c3ccccc3)[nH+]2)cc1	226.1